Conformers of CCOc1ccc(/N=N/c2cc3cccnc3cc2OC)cc1C (computed, gas phase, atoms numbered as in the SMILES, hydrogens last, machine-learned potential, ±0.004 eV)

conformer: shape | ΔE (eV)
- 1: C1-C2-O3-C4 -180°; C2-O3-C4-C5 0°; C6-C7-N8-N9 180°; N8-N9-C10-C11 -25°; C18-C19-O20-C21 -1° | 0.000
- 2: C1-C2-O3-C4 180°; C2-O3-C4-C5 0°; C6-C7-N8-N9 178°; N8-N9-C10-C11 -31°; C18-C19-O20-C21 0° | 0.001
- 3: C1-C2-O3-C4 -78°; C2-O3-C4-C5 -4°; C6-C7-N8-N9 -179°; N8-N9-C10-C11 30°; C18-C19-O20-C21 1° | 0.053
- 4: C1-C2-O3-C4 180°; C2-O3-C4-C5 -1°; C6-C7-N8-N9 -178°; N8-N9-C10-C11 21°; C18-C19-O20-C21 -112° | 0.120